Computed reaction energies (isolated molecules, 298.15 K, machine-learned potential, ±3 kJ/mol):

reaction                                                         type                                                      heat of reaction (kJ/mol)  ΔG (kJ/mol)
C#CC(C)CCC + formic acid, O=CO ⇌ C#CC(C)CCC(=O)O + methane, C    reverse of the exchange of groups with methane            -45                        -35
C=CC(C)CCC(=O)O ⇌ C#CC(C)CCC(=O)O + hydrogen, [H][H]             reverse of the hydrogenation of the C#C bond to C=C       167                        130
C#CC(C)CCC(=O)NC + water, O ⇌ C#CC(C)CCC(=O)O + methylamine, CN  reverse of the condensation of the acid with methylamine  22                         22
propyne, C#CC + CCCCC(=O)O ⇌ C#CC(C)CCC(=O)O + methane, C        reverse of the exchange of groups with methane            -17                        -10